Distorted molecules: computed positions (Å), relaxed positions (Å), forces (meV/Å, ±9) and work on the way back, half of force times distance (meV); atoms in the order of the SMILES, hydrogens last

CC(=O)O[C@@H]1C(=O)NC(=O)[C@@H]1[C@H]1CO1:

atom x y z x0 y0 z0 Fx Fy Fz work
C1 -1.981 -2.587 0.330 -1.910 -2.655 0.281 3931 -5933 -4864 460
C2 -0.537 -2.173 -0.139 -0.579 -2.104 -0.111 -6116 2634 7015 318
O3 0.104 -2.431 -1.033 0.057 -2.391 -1.087 3355 -1841 -4967 18
O4 -0.266 -1.225 0.818 -0.158 -1.177 0.795 3617 1722 -1675 256
C5 1.042 -0.421 0.347 1.018 -0.496 0.417 -4854 -975 2748 191
C6 1.694 -0.019 1.664 1.679 0.096 1.656 -1185 6113 -8366 394
O7 1.934 -0.393 2.685 1.821 -0.412 2.733 1076 -3852 7118 147
N8 2.203 1.281 1.190 2.140 1.350 1.280 1327 2351 4455 240
C9 1.638 1.796 0.124 1.721 1.769 0.028 2868 3565 -7791 445
O10 2.080 2.832 -0.586 2.026 2.806 -0.498 -2318 -3590 3915 282
C11 0.792 0.739 -0.654 0.773 0.703 -0.508 -2032 1924 11828 848
C12 -0.603 1.232 -0.532 -0.639 1.223 -0.404 3340 -2333 8400 488
C13 -1.247 1.751 -1.532 -1.284 1.855 -1.549 -4760 7560 -6716 538
O14 -1.531 0.486 -1.196 -1.613 0.514 -1.162 -2057 -3524 -727 23
H15 -2.707 -1.965 0.119 -2.662 -1.900 0.056 -3062 3781 -1177 91
H16 -2.160 -3.501 -0.418 -2.112 -3.552 -0.294 -61 1582 1669 62
H17 -2.113 -2.960 1.271 -1.938 -2.860 1.347 402 -724 2553 96
H18 1.699 -1.105 0.029 1.721 -1.192 -0.042 2129 -2762 -1928 212
H19 2.654 2.006 1.880 2.712 1.922 1.881 -824 -2133 -1762 65
H20 1.073 0.502 -1.505 0.998 0.483 -1.549 2714 -1612 -7965 89
H21 -0.990 1.487 0.516 -0.968 1.496 0.594 1158 -291 -1234 -37
H22 -2.058 2.556 -1.386 -2.068 2.581 -1.384 1104 -1385 25 -23
H23 -0.746 1.956 -2.458 -0.736 1.940 -2.478 249 -276 -554 9

Sum of the work: 5211 meV. Energy above the relaxed shape: 5199 meV

CC(C)CN(C=O)CC(F)F:

atom x y z x0 y0 z0 Fx Fy Fz work
C1 -0.843 0.058 -2.682 -0.843 0.058 -2.682 3 -17 -23 0
C2 0.099 -0.015 -1.488 0.099 -0.015 -1.488 6 17 21 0
C3 1.166 -1.078 -1.694 1.166 -1.078 -1.694 31 11 -23 0
C4 -0.716 -0.287 -0.225 -0.716 -0.287 -0.225 -53 -30 -76 0
N5 0.065 -0.247 0.999 0.065 -0.247 0.999 -156 -635 -203 0
C6 0.424 -1.373 1.663 0.424 -1.373 1.663 -661 -2678 -811 0
O7 1.065 -1.385 2.696 1.065 -1.385 2.696 -501 -246 -791 0
C8 0.482 1.024 1.547 0.482 1.024 1.547 53 36 108 0
C9 -0.459 1.487 2.632 -0.459 1.487 2.632 -46 -6 6 0
F10 -0.035 2.683 3.109 -0.035 2.683 3.109 22 -3 -5 0
F11 -1.703 1.682 2.110 -1.703 1.682 2.110 22 -7 8 0
H12 -1.590 0.841 -2.554 -1.590 0.841 -2.554 -15 6 4 0
H13 -0.292 0.264 -3.599 -0.292 0.264 -3.599 -9 -6 13 0
H14 -1.368 -0.890 -2.815 -1.368 -0.890 -2.815 15 19 5 0
H15 0.589 0.957 -1.377 0.589 0.957 -1.377 1 3 -3 0
H16 0.704 -2.058 -1.826 0.704 -2.058 -1.826 1 -16 9 0
H17 1.758 -0.867 -2.584 1.758 -0.867 -2.584 -9 10 5 0
H18 1.847 -1.137 -0.845 1.847 -1.137 -0.845 -4 -11 2 0
H19 -1.534 0.429 -0.138 -1.534 0.429 -0.138 11 22 9 0
H20 -1.163 -1.282 -0.298 -1.163 -1.282 -0.298 34 45 35 0
H21 -0.035 -2.564 1.020 0.070 -2.289 1.168 1265 3484 1757 675
H22 0.498 1.777 0.762 0.498 1.777 0.762 -6 -4 -34 0
H23 1.476 0.925 1.979 1.476 0.925 1.979 1 6 -13 0
H24 -0.543 0.785 3.459 -0.543 0.785 3.459 -4 0 0 0

Sum of the work: 675 meV. Energy above the relaxed shape: 931 meV

CO[C@@H]1C(=O)NC(=O)[C@H]1[N+](=O)[O-]:

atom x y z x0 y0 z0 Fx Fy Fz work
C1 -2.539 0.809 -0.188 -2.544 0.802 -0.171 -615 -635 2304 23
O2 -1.518 0.011 0.422 -1.525 0.000 0.420 -276 -223 -174 2
C3 -0.227 0.328 0.005 -0.233 0.356 0.013 -546 2477 82 37
C4 0.068 -0.185 -1.370 0.059 -0.194 -1.390 -506 -569 -1667 22
O5 -0.438 0.153 -2.428 -0.443 0.160 -2.424 506 -116 1160 1
N6 0.941 -1.235 -1.217 0.970 -1.227 -1.250 1050 -1110 -936 26
C7 1.470 -1.441 0.071 1.443 -1.419 0.028 -5303 5194 -2851 190
O8 2.219 -2.222 0.384 2.245 -2.236 0.381 4666 -4710 2163 90
C9 0.732 -0.367 0.901 0.754 -0.377 0.916 776 -762 2042 28
N10 1.762 0.545 1.442 1.813 0.542 1.428 2983 2042 -584 77
O11 2.421 1.243 0.586 2.389 1.210 0.579 -1921 -1661 1540 53
O12 2.037 0.557 2.643 2.026 0.559 2.623 -862 -341 -1136 16
H13 -2.583 0.689 -1.223 -2.564 0.684 -1.253 6 -259 -1643 25
H14 -3.470 0.449 0.298 -3.481 0.462 0.259 528 326 -495 9
H15 -2.385 1.841 0.076 -2.387 1.854 0.077 79 531 26 3
H16 -0.074 1.453 0.005 -0.080 1.439 0.022 -34 -1126 59 8
H17 1.282 -1.800 -2.013 1.291 -1.778 -2.031 -432 659 735 -1
H18 0.291 -0.836 1.799 0.270 -0.836 1.772 -102 284 -625 10

Sum of the work: 619 meV. Energy above the relaxed shape: 606 meV

C=C(O)CO/C=C\COC:

atom x y z x0 y0 z0 Fx Fy Fz work
C1 -1.093 -3.440 0.467 -1.161 -3.395 0.506 -3142 2491 -1406 135
C2 -0.715 -2.113 0.411 -0.752 -2.130 0.411 -3957 -3989 -1141 107
O3 0.396 -1.729 0.877 0.445 -1.730 0.902 2643 -1330 2792 100
C4 -1.650 -1.104 -0.134 -1.613 -1.043 -0.155 4400 4081 1893 186
O5 -0.867 -0.292 -1.113 -0.807 -0.281 -1.058 16 171 545 16
C6 -1.066 1.086 -1.069 -1.043 1.056 -1.063 1406 -2769 -14 58
C7 -0.018 1.900 -1.096 -0.023 1.913 -1.108 -2511 1782 111 17
C8 1.316 1.431 -1.016 1.398 1.422 -1.043 4737 -2120 -724 214
O9 1.663 0.653 0.195 1.677 0.701 0.153 -906 2057 -550 55
C10 1.658 1.599 1.295 1.708 1.533 1.296 3564 -3688 895 211
H11 -0.559 -4.205 0.926 -0.537 -4.142 0.972 1040 -939 637 -3
H12 -2.178 -3.688 0.121 -2.129 -3.679 0.127 2220 448 587 58
H13 0.714 -0.956 0.506 0.727 -0.898 0.485 1112 2983 -1322 108
H14 -1.975 -0.371 0.640 -1.953 -0.393 0.654 200 -634 -171 8
H15 -2.427 -1.451 -0.603 -2.474 -1.463 -0.673 -4175 -2290 -2456 198
H16 -2.081 1.281 -1.069 -2.083 1.366 -1.052 -1765 1237 36 55
H17 -0.256 2.966 -1.131 -0.238 2.969 -1.173 250 -299 4 2
H18 1.601 0.716 -1.822 1.600 0.720 -1.850 -723 251 393 -5
H19 2.146 2.183 -1.159 2.096 2.258 -1.130 -1193 -122 497 32
H20 0.737 2.038 1.423 0.752 2.043 1.443 -2031 1202 235 -10
H21 2.511 2.300 1.159 2.501 2.279 1.204 -763 -214 198 11
H22 1.893 0.874 2.170 1.909 0.894 2.150 -423 1691 -1037 24

Sum of the work: 1576 meV. Energy above the relaxed shape: 1520 meV

N#C/C=C\C(=O)CC#N:

atom x y z x0 y0 z0 Fx Fy Fz work
N1 1.826 -1.537 -1.306 1.704 -1.593 -1.403 4025 -12937 -2746 250
C2 1.481 -0.547 -1.094 1.504 -0.493 -1.102 -2918 9311 1772 211
C3 1.286 0.756 -0.847 1.266 0.877 -0.775 207 6726 882 437
C4 0.197 1.338 -0.294 0.128 1.362 -0.256 -2299 -1285 -516 54
C5 -1.230 0.680 0.013 -1.115 0.617 0.076 6477 -3388 719 502
O6 -2.220 1.246 0.164 -2.167 1.213 0.089 -3488 2587 -82 -132
C7 -1.095 -0.852 0.435 -1.076 -0.871 0.415 -1349 965 -3069 9
C8 -0.246 -1.052 1.527 -0.117 -1.156 1.479 1648 -623 479 127
N9 0.576 -1.321 2.290 0.642 -1.335 2.331 160 127 635 17
H10 2.131 1.584 -1.089 2.076 1.553 -1.010 -1691 -2560 498 106
H11 0.116 2.378 -0.119 0.041 2.429 -0.107 425 990 -25 9
H12 -2.076 -1.099 0.714 -2.078 -1.151 0.732 -1467 -458 395 17
H13 -0.874 -1.483 -0.471 -0.809 -1.453 -0.468 272 544 1054 19

Sum of the work: 1625 meV. Energy above the relaxed shape: 1706 meV

C[S@@](=O)CC(=S)CC(=O)O:

atom x y z x0 y0 z0 Fx Fy Fz work
C1 -1.581 0.342 1.928 -1.578 0.348 1.888 424 625 -2421 51
S2 -1.163 -1.096 0.855 -1.189 -1.079 0.883 1518 248 3198 27
O3 -1.771 -0.809 -0.415 -1.768 -0.803 -0.469 -1375 557 -2929 79
C4 0.640 -0.774 0.698 0.620 -0.849 0.760 386 -1476 1943 112
C5 1.023 0.645 0.300 1.032 0.510 0.280 21 -3405 -1040 240
S6 1.844 1.557 1.314 1.775 1.546 1.285 179 961 233 -15
C7 0.642 0.840 -1.152 0.680 0.886 -1.136 4635 3161 173 162
C8 1.085 -0.193 -2.150 1.057 -0.195 -2.145 -1081 -2438 -950 15
O9 2.134 -0.243 -2.739 2.114 -0.192 -2.712 -440 684 800 33
O10 0.155 -1.198 -2.398 0.153 -1.160 -2.344 -1291 1676 1719 80
H11 -1.011 0.286 2.832 -1.050 0.266 2.836 -76 -22 645 3
H12 -2.661 0.268 1.976 -2.653 0.317 2.049 -47 101 588 24
H13 -1.312 1.283 1.337 -1.297 1.260 1.367 -340 -1247 872 25
H14 0.937 -1.648 0.062 0.929 -1.639 0.071 16 1219 -172 5
H15 1.068 -1.074 1.707 1.015 -1.052 1.754 -596 647 -933 1
H16 1.221 1.780 -1.444 1.200 1.801 -1.402 -924 -1003 116 2
H17 -0.343 1.091 -1.105 -0.401 1.049 -1.175 -3040 244 -572 103
H18 -0.704 -1.010 -1.831 -0.641 -1.016 -1.789 2033 -531 -1269 39

Sum of the work: 984 meV. Energy above the relaxed shape: 1001 meV